A distorted molecule, calculated positions (Å) and forces (eV/Å, ±0.009). Atoms in the order of the SMILES, hydrogens last

**CC#C[C@@H]1COC(=O)[C@H]1c1ccc(OC)cc1**

Energy above the relaxed shape: 2.191 eV

atom x y z Fx Fy Fz
C1 1.078 4.098 -2.048 1.223 3.289 1.898
C2 0.198 3.285 -1.286 -3.044 -3.261 1.952
C3 -0.563 2.478 -0.715 0.121 1.130 -0.645
C4 -1.658 1.594 -0.019 6.094 0.984 0.000
C5 -2.638 2.350 0.729 -3.098 0.329 -1.637
O6 -3.085 1.407 1.700 -2.649 1.985 0.326
C7 -2.156 0.547 2.067 1.699 3.481 -4.776
O8 -2.289 -0.211 2.893 -0.844 -4.788 5.268
C9 -1.010 0.793 1.157 3.961 1.861 0.460
C10 -0.087 -0.366 0.831 0.443 2.226 -0.840
C11 1.267 -0.227 0.493 -0.483 3.641 1.214
C12 2.090 -1.187 0.070 -1.159 -3.009 -0.361
C13 1.486 -2.455 -0.088 1.610 -2.423 -0.618
O14 2.324 -3.569 -0.486 -1.061 2.830 0.770
C15 1.706 -4.830 -0.698 1.390 0.522 -0.627
C16 0.151 -2.647 0.168 0.213 -1.650 -0.737
C17 -0.590 -1.551 0.547 -4.663 -3.310 1.102
H18 0.582 4.973 -2.492 -0.142 -0.477 -0.058
H19 1.842 4.609 -1.345 -0.950 -0.956 -1.003
H20 1.617 3.592 -2.782 0.781 -0.989 -1.217
H21 -1.911 0.860 -0.704 -1.505 -1.049 -1.503
H22 -3.492 2.606 0.012 0.749 -0.203 1.440
H23 -2.255 3.270 1.141 0.197 0.040 0.452
H24 -0.312 1.605 1.690 -1.486 -1.536 -0.723
H25 1.625 0.790 0.601 0.429 -0.003 0.036
H26 3.113 -1.119 -0.100 1.502 0.529 -0.333
H27 0.958 -4.751 -1.505 0.214 -0.329 0.372
H28 2.625 -5.379 -1.021 -1.293 -0.268 0.197
H29 1.299 -5.205 0.235 -0.166 -0.312 -0.052
H30 -0.284 -3.673 0.044 0.259 1.374 0.188
H31 -1.696 -1.753 0.795 1.659 0.345 -0.541